# Computed conformers (gas phase, atoms numbered as in the SMILES, hydrogens last, machine-learned potential, ±0.004 eV)

## CC[C@]1(/C=N\O)C[C@@H](NN)C1

| conformer | shape | ΔE (eV) |
| --- | --- | --- |
| 1 | C1-C2-C3-C4 -57°; C2-C3-C4-N5 -75°; C4-N5-O6-H18 -178°; C7-C8-N9-N10 -78°; C8-N9-N10-H23 84° | 0.000 |
| 2 | C1-C2-C3-C4 -57°; C2-C3-C4-N5 -74°; C4-N5-O6-H18 -179°; C7-C8-N9-N10 45°; C8-N9-N10-H23 -91° | 0.014 |
| 3 | C1-C2-C3-C4 56°; C2-C3-C4-N5 76°; C4-N5-O6-H18 179°; C7-C8-N9-N10 62°; C8-N9-N10-H23 -86° | 0.026 |
| 4 | C1-C2-C3-C4 -56°; C2-C3-C4-N5 -75°; C4-N5-O6-H18 -178°; C7-C8-N9-N10 178°; C8-N9-N10-H23 85° | 0.034 |
| 5 | C1-C2-C3-C4 -60°; C2-C3-C4-N5 -69°; C4-N5-O6-H18 -179°; C7-C8-N9-N10 175°; C8-N9-N10-H23 84° | 0.039 |

## CC[C@]1(/C=N\O)C[C@H](NN)C1

| conformer | shape | ΔE (eV) |
| --- | --- | --- |
| 1 | C1-C2-C3-C4 -60°; C2-C3-C4-N5 -69°; C4-N5-O6-H18 -179°; C7-C8-N9-N10 -168°; C8-N9-N10-H23 -86° | 0.000 |
| 2 | C1-C2-C3-C4 60°; C2-C3-C4-N5 69°; C4-N5-O6-H18 179°; C7-C8-N9-N10 -44°; C8-N9-N10-H23 -149° | 0.026 |
| 3 | C1-C2-C3-C4 60°; C2-C3-C4-N5 69°; C4-N5-O6-H18 179°; C7-C8-N9-N10 -63°; C8-N9-N10-H23 86° | 0.030 |
| 4 | C1-C2-C3-C4 60°; C2-C3-C4-N5 69°; C4-N5-O6-H18 179°; C7-C8-N9-N10 68°; C8-N9-N10-H23 157° | 0.032 |
| 5 | C1-C2-C3-C4 61°; C2-C3-C4-N5 69°; C4-N5-O6-H18 179°; C7-C8-N9-N10 76°; C8-N9-N10-H23 -157° | 0.036 |

## C=CCC#CCCCO

| conformer | shape | ΔE (eV) |
| --- | --- | --- |
| 1 | C1-C2-C3-C4 2°; C5-C6-C7-C8 62°; C6-C7-C8-O9 -75°; C7-C8-O9-H21 56° | 0.000 |
| 2 | C1-C2-C3-C4 2°; C5-C6-C7-C8 -61°; C6-C7-C8-O9 -62°; C7-C8-O9-H21 174° | 0.017 |
| 3 | C1-C2-C3-C4 121°; C5-C6-C7-C8 -61°; C6-C7-C8-O9 76°; C7-C8-O9-H21 -56° | 0.032 |
| 4 | C1-C2-C3-C4 123°; C5-C6-C7-C8 63°; C6-C7-C8-O9 63°; C7-C8-O9-H21 -171° | 0.052 |
| 5 | C1-C2-C3-C4 1°; C5-C6-C7-C8 -179°; C6-C7-C8-O9 -62°; C7-C8-O9-H21 179° | 0.056 |

## O=C[C@@H]1Cc2c(C(=O)O)nnnc21

| conformer | shape | ΔE (eV) |
| --- | --- | --- |
| 1 | O1-C2-C3-C4 -11°; C5-C6-C7-O8 0°; C6-C7-O9-H18 0°; hydrogen bond O9-H···N10 2.04 Å | 0.000 |
| 2 | O1-C2-C3-C4 -11°; C5-C6-C7-O8 3°; C6-C7-O9-H18 180° | 0.117 |
| 3 | O1-C2-C3-C4 -12°; C5-C6-C7-O8 -177°; C6-C7-O9-H18 -180° | 0.160 |

## O=C(O)C[C@@H]1CC[C@@H]1S

| conformer | shape | ΔE (eV) |
| --- | --- | --- |
| 1 | O1-C2-O3-H10 -1°; O1-C2-C4-C5 -10°; C2-C4-C5-C6 172°; C7-C8-S9-H19 -177° | 0.000 |
| 2 | O1-C2-O3-H10 -1°; O1-C2-C4-C5 12°; C2-C4-C5-C6 177°; C7-C8-S9-H19 -180° | 0.003 |
| 3 | O1-C2-O3-H10 -1°; O1-C2-C4-C5 6°; C2-C4-C5-C6 173°; C7-C8-S9-H19 -40° | 0.033 |
| 4 | O1-C2-O3-H10 -1°; O1-C2-C4-C5 31°; C2-C4-C5-C6 179°; C7-C8-S9-H19 -41° | 0.049 |
| 5 | O1-C2-O3-H10 0°; O1-C2-C4-C5 -2°; C2-C4-C5-C6 -70°; C7-C8-S9-H19 -41° | 0.073 |

## O=C(O)C[C@@H]1CC[C@H]1S

| conformer | shape | ΔE (eV) |
| --- | --- | --- |
| 1 | O1-C2-O3-H10 1°; O1-C2-C4-C5 5°; C2-C4-C5-C6 53°; C7-C8-S9-H19 52° | 0.000 |
| 2 | O1-C2-O3-H10 0°; O1-C2-C4-C5 113°; C2-C4-C5-C6 -67°; C7-C8-S9-H19 54° | 0.013 |
| 3 | O1-C2-O3-H10 0°; O1-C2-C4-C5 -4°; C2-C4-C5-C6 -71°; C7-C8-S9-H19 -86° | 0.018 |
| 4 | O1-C2-O3-H10 0°; O1-C2-C4-C5 -3°; C2-C4-C5-C6 -70°; C7-C8-S9-H19 -172° | 0.023 |
| 5 | O1-C2-O3-H10 0°; O1-C2-C4-C5 1°; C2-C4-C5-C6 171°; C7-C8-S9-H19 167° | 0.057 |